Computed electron affinities of radicals (isolated molecules, 298.15 K, ±0.4 kcal/mol):

radical: anion | electron affinity (kcal/mol)
- CCOC[S]: CCOC[S-] | 50.5
- Cn1cnc([S])n1: Cn1cnc([S-])n1 | 54.0
- C=CC(=O)O[CH]C#N: C=CC(=O)O[CH-]C#N | 42.3